# Geometry and vibrations of CP(C)[C@H]1CCCC[C@H]2NCCCC[C@@H]21, C13H26NP, calculated (isolated molecules, Å, at the energy minimum)

Frequencies (harmonic, cm-1): 30, 57, 83, 136, 154, 173, 198, 226, 234, 245, 259, 268, 278, 299, 308, 322, 346, 366, 412, 430, 479, 484, 520, 556, 616, 682, 718, 723, 725, 792, 815, 819, 825, 847, 853, 880, 884, 906, 916, 943, 956, 961, 970, 997, 1005, 1045, 1054, 1078, 1103, 1115, 1120, 1129, 1138, 1148, 1179, 1203, 1232, 1248, 1253, 1263, 1274, 1294, 1312, 1314, 1319, 1326, 1330, 1355, 1367, 1378, 1378, 1382, 1385, 1389, 1402, 1404, 1408, 1416, 1465, 1469, 1476, 1480, 1483, 1490, 1490, 1494, 1502, 1502, 1507, 1511, 1516, 2966, 2991, 3006, 3010, 3010, 3017, 3019, 3019, 3022, 3023, 3026, 3028, 3042, 3057, 3062, 3063, 3069, 3072, 3074, 3086, 3087, 3107, 3108, 3127, 3130, 3537
Zero-point energy: 990 kJ/mol
Entropy at 298.15 K (vibrations below 60 cm^-1 counted as 60): 517.9 J/(mol K)
Rotational constants (GHz): 0.714, 0.440, 0.303

41
C13H26NP
C 1.69 2.68 -0.47
P 0.94 1.54 -1.72
C 0.15 2.82 -2.77
C -0.53 0.90 -0.77
C -1.55 0.30 -1.75
C -1.08 -0.90 -2.58
C -1.18 -2.23 -1.85
C -0.36 -2.33 -0.57
C -0.77 -1.34 0.53
N -0.63 -2.00 1.84
C 0.71 -2.08 2.40
C 1.05 -0.92 3.33
C 1.15 0.44 2.65
C -0.01 0.80 1.71
C -0.02 0.01 0.40
H 0.96 3.38 -0.07
H 2.49 3.23 -0.96
H 2.13 2.11 0.34
H 0.93 3.46 -3.18
H -0.55 3.44 -2.20
H -0.38 2.36 -3.60
H -1.03 1.77 -0.33
H -1.85 1.10 -2.43
H -2.46 0.02 -1.21
H -0.05 -0.74 -2.91
H -1.69 -0.96 -3.49
H -0.88 -3.03 -2.53
H -2.23 -2.42 -1.61
H -0.47 -3.33 -0.16
H 0.70 -2.19 -0.81
H -1.85 -1.15 0.44
H -1.25 -1.56 2.51
H 0.81 -3.02 2.95
H 1.43 -2.13 1.57
H 1.98 -1.14 3.85
H 0.27 -0.88 4.10
H 1.25 1.21 3.41
H 2.08 0.47 2.06
H 0.08 1.86 1.48
H -0.97 0.69 2.23
H 1.02 -0.25 0.18